Computed isomers of C9H14F2 (gas phase, 298.15 K, ±0.009 eV)

isomer: enthalpy above the lowest of these (eV)
- FC(F)[C@@H]1CC[C@@H]1C1CCC1: 0.062
- FC(F)[C@@H]1CC[C@H]1C1CCC1: 0.000